## Calculated bonds broken and formed (isolated molecules, 298.15 K, bond dissociation enthalpies in kJ/mol, from a machine-learned potential, ±2 kJ/mol)

N#Cc1cc(CN)on1 + water, O -> N#CO + NCc1ccno1: ΔH 72 kJ/mol
  broken: C-C in N#Cc1cc(CN)on1 556, O-H in water, O 496
  formed: C-O in N#CO 492, C-H in NCc1ccno1 488